# Bond lengths and angles, calculated (isolated molecules, atoms numbered as in the SMILES, hydrogens last)

## CC(=O)[C@@H]1CO[C@H](C(F)(F)F)C1

bond    length (Å)
C1-C2   1.506
C2=O3   1.210
C2-C4   1.517
C4-C5   1.531
C5-O6   1.420
O6-C7   1.417
C7-C8   1.517
C8-F9   1.339
C8-F10  1.332
C8-F11  1.337
C7-C12  1.535
C12-C4  1.525

angle      value (degrees)
C1-C2-O3   122.0
C1-C2-C4   115.9
O3-C2-C4   122.0
C2-C4-C5   112.5
C2-C4-C12  114.5
C5-C4-C12  101.8
C4-C5-O6   104.4
C5-O6-C7   108.5
O6-C7-C8   109.2
O6-C7-C12  107.8
C8-C7-C12  112.1
C7-C8-F9   110.3
C7-C8-F10  111.7
C7-C8-F11  111.8

## C/C(O)=C/C(=O)CF

bond   length (Å)
C1-C2  1.487
C2-O3  1.322
C2=C4  1.365
C4-C5  1.432
C5=O6  1.240
C5-C7  1.511
C7-F8  1.380

angle     value (degrees)
C1-C2-O3  113.7
C1-C2-C4  123.9
O3-C2-C4  122.4
C2-C4-C5  119.8
C4-C5-O6  123.7
C4-C5-C7  120.0
O6-C5-C7  116.3
C5-C7-F8  112.3

## COc1cc(Cl)nc(C(C)(C)C)c1

bond    length (Å)
C1-O2   1.419
O2-C3   1.347
C3:C4   1.387
C4:C5   1.394
C5-Cl6  1.739
C5:N7   1.308
N7:C8   1.352
C8-C9   1.519
C9-C10  1.525
C9-C11  1.531
C9-C12  1.531
C8:C13  1.382
C13:C3  1.399

angle      value (degrees)
C1-O2-C3   116.9
O2-C3-C4   124.5
O2-C3-C13  116.2
C4-C3-C13  119.3
C3-C4-C5   116.0
C4-C5-Cl6  117.3
C4-C5-N7   126.2
Cl6-C5-N7  116.5
C5-N7-C8   117.3
N7-C8-C9   114.8
N7-C8-C13  121.9
C9-C8-C13  123.4
C8-C9-C10  112.2
C8-C9-C11  108.4

## Cc1c(O)ccc(S(N)(=O)=O)c1S(C)(=O)=O

bond     length (Å)
C1-C2    1.507
C2:C3    1.407
C3-O4    1.359
C3:C5    1.383
C5:C6    1.385
C6:C7    1.388
C7-S8    1.796
S8-N9    1.618
S8=O10   1.425
S8=O11   1.427
C7:C12   1.415
C12-S13  1.798
S13-C14  1.759
S13=O15  1.435
S13=O16  1.430
C12:C2   1.404

angle      value (degrees)
C1-C2-C3   116.6
C1-C2-C12  125.9
C3-C2-C12  117.5
C2-C3-O4   116.9
C2-C3-C5   121.8
O4-C3-C5   121.3
C3-C5-C6   119.8
C5-C6-C7   120.8
C6-C7-S8   113.5
C6-C7-C12  119.1
S8-C7-C12  127.1
C7-S8-N9   109.9
C7-S8-O10  106.7
C7-S8-O11  105.5

## O=S(=O)(N[C@@]12CCCC[C@@]13CCO[C@H]32)[C@@H]1CSCC[C@@H]2CCO[C@H]21

bond     length (Å)
O1=S2    1.433
S2=O3    1.434
S2-N4    1.628
N4-C5    1.439
C5-C6    1.523
C6-C7    1.523
C7-C8    1.522
C8-C9    1.523
C9-C10   1.508
C10-C11  1.524
C11-C12  1.530
C12-O13  1.437
O13-C14  1.400
S2-C15   1.799
C15-C16  1.537
C16-S17  1.809
S17-C18  1.810
C18-C19  1.523
C19-C20  1.522
C20-C21  1.529
C21-C22  1.515
C22-O23  1.424
O23-C24  1.432
C10-C5   1.530
C24-C15  1.524
C14-C5   1.508
C24-C20  1.541
C14-C10  1.500

angle       value (degrees)
O1-S2-O3    119.6
O1-S2-N4    112.0
O1-S2-C15   106.8
O3-S2-N4    106.0
O3-S2-C15   108.3
N4-S2-C15   102.8
S2-N4-C5    120.8
N4-C5-C6    115.1
N4-C5-C10   121.0
N4-C5-C14   113.8
C6-C5-C10   118.3
C6-C5-C14   117.3
C10-C5-C14  59.1
C5-C6-C7    113.7

## O=S(=O)(N[C@@]12CCCC[C@@]13CCO[C@H]32)[C@H]1CSCC[C@@H]2CCO[C@H]21

bond     length (Å)
O1=S2    1.433
S2=O3    1.433
S2-N4    1.629
N4-C5    1.442
C5-C6    1.524
C6-C7    1.522
C7-C8    1.522
C8-C9    1.522
C9-C10   1.509
C10-C11  1.517
C11-C12  1.531
C12-O13  1.443
O13-C14  1.398
S2-C15   1.791
C15-C16  1.525
C16-S17  1.812
S17-C18  1.807
C18-C19  1.524
C19-C20  1.522
C20-C21  1.528
C21-C22  1.538
C22-O23  1.435
O23-C24  1.425
C10-C5   1.534
C24-C15  1.534
C14-C5   1.510
C24-C20  1.525
C14-C10  1.494

angle       value (degrees)
O1-S2-O3    118.9
O1-S2-N4    105.9
O1-S2-C15   108.4
O3-S2-N4    113.6
O3-S2-C15   106.1
N4-S2-C15   102.6
S2-N4-C5    120.7
N4-C5-C6    114.6
N4-C5-C10   121.9
N4-C5-C14   113.9
C6-C5-C10   118.0
C6-C5-C14   117.7
C10-C5-C14  58.8
C5-C6-C7    113.9